Computed electron affinities of radicals (isolated molecules, 298.15 K, ±2 kJ/mol):

radical: anion, electron affinity (kJ/mol)
C=CCC1CC[C](C2CCC2)C1=O: C=CCC1CC[C-](C2CCC2)C1=O, 171
C=CC[C]1CCC(C2CCC2)C1=O: C=CC[C-]1CCC(C2CCC2)C1=O, 172